**Enthalpies of homolysis, calculated (isolated molecules, 298.15 K, ±0.5 kcal/mol)**

CSCOCC(C)=O

bond: radicals formed | enthalpy of homolysis (kcal/mol)
C-H: [CH2]C(=O)COCSC + hydrogen atom ([H]) | 95.7
C-H: [CH2]SCOCC(C)=O + hydrogen atom ([H]) | 94.7
C-H: CS[CH]OCC(C)=O + hydrogen atom ([H]) | 93.9
C-H: CSCO[CH]C(C)=O + hydrogen atom ([H]) | 85.2
C-C: CSCOC[C]=O + methyl radical ([CH3]) | 84.4
C-C: [CH2]OCSC + acetyl radical (C[C]=O) | 79.5
C-O: [CH2]SC + CC(=O)C[O] | 78.5
C-O: CSC[O] + [CH2]C(C)=O | 77.6
C-S: methyl radical ([CH3]) + CC(=O)COC[S] | 74.3
C-S: C[S] + [CH2]OCC(C)=O | 71.6

CCCC(=O)Nc1cccc(C2CC2)c1

C-H: CCCC(=O)Nc1[c]ccc(C2CC2)c1 + hydrogen atom ([H]) | 113.4
C-H: CCCC(=O)Nc1cc[c]c(C2CC2)c1 + hydrogen atom ([H]) | 113.2
C-C: CCCC(=O)Nc1c[c]ccc1 + [CH]1CC1 | 112.6
C-H: CCCC(=O)Nc1c[c]cc(C2CC2)c1 + hydrogen atom ([H]) | 112.5
C-H: CCCC(=O)Nc1[c]c(C2CC2)ccc1 + hydrogen atom ([H]) | 112.4
C-N: CCCC([NH])=O + [c]1cccc(C2CC2)c1 | 110.0
C-H: CCCC(=O)Nc1cccc(C2[CH]C2)c1 + hydrogen atom ([H]) | 108.2
C-H: [CH2]CCC(=O)Nc1cccc(C2CC2)c1 + hydrogen atom ([H]) | 101.4
C-H: C[CH]CC(=O)Nc1cccc(C2CC2)c1 + hydrogen atom ([H]) | 99.3
N-H: CCCC(=O)[N]c1cccc(C2CC2)c1 + hydrogen atom ([H]) | 98.8
C-H: CCCC(=O)Nc1cccc([C]2CC2)c1 + hydrogen atom ([H]) | 97.8
C-H: CC[CH]C(=O)Nc1cccc(C2CC2)c1 + hydrogen atom ([H]) | 93.4
C-C: methyl radical ([CH3]) + [CH2]CC(=O)Nc1cccc(C2CC2)c1 | 89.4
C-C: [CH2]CC + O=[C]Nc1cccc(C2CC2)c1 | 87.1
C-C: ethyl radical ([CH2]C) + [CH2]C(=O)Nc1cccc(C2CC2)c1 | 85.3
C-N: CCC[C]=O + [NH]c1cccc(C2CC2)c1 | 83.3

CS(=O)(=O)C=C(C1CC1)C1CC1

C-H: CS(=O)(=O)[C]=C(C1CC1)C1CC1 + hydrogen atom ([H]) | 109.7
C-H: CS(=O)(=O)C=C(C1[CH]C1)C1CC1 + hydrogen atom ([H]) | 109.2
C-C: CS(=O)(=O)C=[C]C1CC1 + [CH]1CC1 | 105.0
C-H: [CH2]S(=O)(=O)C=C(C1CC1)C1CC1 + hydrogen atom ([H]) | 104.4
C-H: CS(=O)(=O)C=C([C]1CC1)C1CC1 + hydrogen atom ([H]) | 95.7
C-S: C[S](=O)=O + [CH]=C(C1CC1)C1CC1 | 82.1
C-S: methyl radical ([CH3]) + O=[S](=O)C=C(C1CC1)C1CC1 | 71.4

CC(=O)ON=CCl

C-H: CC(=O)ON=[C]Cl + hydrogen atom ([H]) | 106.7
C-H: [CH2]C(=O)ON=CCl + hydrogen atom ([H]) | 98.5
C-C: methyl radical ([CH3]) + O=[C]ON=CCl | 93.5
C-Cl: [CH]=NOC(C)=O + chlorine atom ([Cl]) | 88.9
C-O: acetyl radical (C[C]=O) + [O]N=CCl | 74.1
N-O: CC([O])=O + [N]=CCl | 51.1

COC(=O)C(N)Cl

N-H: COC(=O)C([NH])Cl + hydrogen atom ([H]) | 106.3
C-O: methoxy radical (C[O]) + NC(Cl)[C]=O | 101.8
C-H: [CH2]OC(=O)C(N)Cl + hydrogen atom ([H]) | 100.1
C-O: methyl radical ([CH3]) + NC(Cl)C([O])=O | 91.0
C-C: CO[C]=O + N[CH]Cl | 87.1
C-H: COC(=O)[C](N)Cl + hydrogen atom ([H]) | 84.7
C-N: COC(=O)[CH]Cl + amino radical ([NH2]) | 83.7
C-Cl: COC(=O)[CH]N + chlorine atom ([Cl]) | 66.9

CC(C)(C[N+](=O)[O-])C(=O)O

O-H: CC(C)(C[N+](=O)[O-])C([O])=O + hydrogen atom ([H]) | 110.3
C-O: CC(C)([C]=O)C[N+](=O)[O-] + hydroxyl radical ([OH]) | 109.3
C-H: [CH2]C(C)(C[N+](=O)[O-])C(=O)O + hydrogen atom ([H]) | 103.2
C-H: CC(C)([CH][N+](=O)[O-])C(=O)O + hydrogen atom ([H]) | 97.9
C-C: C[C](C)C[N+](=O)[O-] + O=[C]O | 87.2
C-C: methyl radical ([CH3]) + C[C](C[N+](=O)[O-])C(=O)O | 81.5
C-C: C[C](C)C(=O)O + [CH2][N+](=O)[O-] | 79.4
C-N: [CH2]C(C)(C)C(=O)O + O=[N+][O-] | 61.5

C=C(C)C=COCC(=C)CO

C-C: C=[C]C + [CH]=COCC(=C)CO | 114.2
C-H: [CH]=C(C)C=COCC(=C)CO + hydrogen atom ([H]) | 112.8
C-H: [CH]=C(CO)COC=CC(=C)C + hydrogen atom ([H]) | 112.5
C-H: C=C(C)C=[C]OCC(=C)CO + hydrogen atom ([H]) | 109.1
C-H: C=C(C)[C]=COCC(=C)CO + hydrogen atom ([H]) | 105.6
O-H: C=C(C)C=COCC(=C)C[O] + hydrogen atom ([H]) | 105.3
C-O: [CH]=CC(=C)C + C=C(C[O])CO | 100.4
C-C: [CH2]OC=CC(=C)C + C=[C]CO | 98.1
C-C: C=[C]COC=CC(=C)C + [CH2]O | 97.5
C-C: C=[C]C=COCC(=C)CO + methyl radical ([CH3]) | 94.7
C-H: [CH2]C(=C)C=COCC(=C)CO + hydrogen atom ([H]) | 91.0
C-H: C=C(C)C=CO[CH]C(=C)CO + hydrogen atom ([H]) | 84.9
C-H: C=C(C)C=COCC(=C)[CH]O + hydrogen atom ([H]) | 81.6
C-O: [CH2]C(=C)COC=CC(=C)C + hydroxyl radical ([OH]) | 80.9
C-O: C=C(C)C=C[O] + [CH2]C(=C)CO | 44.0

CC(=O)OCC=CCC(F)(F)F

C-F: CC(=O)OCC=CC[C](F)F + fluorine atom ([F]) | 127.9
C-H: CC(=O)OC[C]=CCC(F)(F)F + hydrogen atom ([H]) | 109.9
C-H: CC(=O)OCC=[C]CC(F)(F)F + hydrogen atom ([H]) | 109.3
C-C: [CH]=CCOC(C)=O + [CH2]C(F)(F)F | 104.2
C-C: [CH2]OC(C)=O + [CH]=CCC(F)(F)F | 100.6
C-O: acetyl radical (C[C]=O) + [O]CC=CCC(F)(F)F | 100.2
C-H: [CH2]C(=O)OCC=CCC(F)(F)F + hydrogen atom ([H]) | 98.6
C-C: methyl radical ([CH3]) + O=[C]OCC=CCC(F)(F)F | 94.5
C-H: CC(=O)OCC=C[CH]C(F)(F)F + hydrogen atom ([H]) | 89.3
C-C: [CH2]C=CCOC(C)=O + F[C](F)F | 86.2
C-H: CC(=O)O[CH]C=CCC(F)(F)F + hydrogen atom ([H]) | 83.3
C-O: CC([O])=O + [CH2]C=CCC(F)(F)F | 73.6